## Reaction energies (computed, isolated molecules, 298.15 K, from a machine-learned potential, ±2 kJ/mol)

reaction: type; ΔH (kJ/mol)
NC(CCO)CC(=O)O = CC(N)CCO + O=C=O: loss of carbon dioxide; -30
NC(CCO)CC(=O)O + CO = COC(=O)CC(N)CCO + O: esterification with methanol; -26
N#CCCCCOO + O = NC(=O)CCCCOO: addition of water to the C≡N bond; -75
N#CCCCCOO + C = C#N + CCCCCOO: exchange of groups with methane; 53
C=CC=C(C)NC(C)=O + C=CC=C = CC(=O)NC(C)=CC1CC=CCC1: Diels-Alder reaction with 1,3-butadiene; -149
C=CC=C(C)NC(C)=O + Cl = C=CCC(C)(Cl)NC(C)=O: addition of hydrogen chloride to the C=C bond; -47
C=CCCOC(C)=O + Cl = CC(=O)OCCCCCl: addition of hydrogen chloride to the C=C bond; -63
C=CCCOC(C)=O + ClCl = C=CC(Cl)COC(C)=O + Cl: chlorination of a saturated carbon; -123